## Tautomers, computed (gas phase, 298.15 K, ±0.02 eV)

tautomer A: tautomer B | ΔH (A to B) (eV) | ΔG (A to B) (eV) | B at equilibrium (%)
C#CC(O)=C(O)OCSC: C#CC(O)C(=O)OCSC | -0.761 | -0.764 | >99
C#CC(=O)C(O)OCSC: C#CC(O)C(=O)OCSC | -0.482 | -0.486 | >99
C#CCOC(O)C(=O)C#C: C#CCOC(=O)C(O)C#C | -0.529 | -0.538 | >99
C#CCOC(O)=C(O)C#C: C#CCOC(=O)C(O)C#C | -0.837 | -0.838 | >99
C#CCOC(O)C(=O)C#N: C#CCOC(=O)C(O)C#N | -0.703 | -0.700 | >99
C#CCOC(O)=C(O)C#N: C#CCOC(=O)C(O)C#N | -0.820 | -0.822 | >99
C#CCOC(=O)C(O)=C(O)OC: C#CCOC(=O)C(O)C(=O)OC | -0.593 | -0.619 | >99
C#CCOC(O)=C(O)C(=O)OC: C#CCOC(=O)C(O)C(=O)OC | -0.601 | -0.615 | >99
C#CCOC(O)C(=O)C(=O)OC: C#CCOC(=O)C(O)C(=O)OC | -0.741 | -0.753 | >99
C#CCOC(=O)C(=O)C(O)OC: C#CCOC(=O)C(O)C(=O)OC | -0.812 | -0.797 | >99
C#CCOC(O)C(=O)C(C)C: C#CCOC(=O)C(O)C(C)C | -0.572 | -0.559 | >99
C#CCOC(O)=C(O)C(C)C: C#CCOC(=O)C(O)C(C)C | -1.184 | -1.157 | >99
C#CCOC(O)C(O)=C(C)C: C#CCOC(=O)C(O)C(C)C | -1.045 | -1.027 | >99
C#CCOC(O)C(=O)C(F)(F)F: C#CCOC(=O)C(O)C(F)(F)F | -0.867 | -0.856 | >99
C#CCOC(O)=C(O)C(F)(F)F: C#CCOC(=O)C(O)C(F)(F)F | -1.118 | -1.115 | >99